## Isomers (calculated, isolated molecules, 298.15 K)

### C8H11NO (±0.5 kcal/mol)

| isomer | ΔH relative to the lowest isomer listed (kcal/mol) |
| --- | --- |
| OCCCc1ccncc1 | 0.0 |
| OCc1ccc(C2CC2)[nH]1 | 20.7 |
| C=C(C)C=C=CNC(C)=O | 28.9 |
| CC[C@@H]1CN1c1ccco1 | 37.3 |
| NC(=O)CC=C=CC1CC1 | 38.2 |
| CC#C/C=C/C=N/COC | 64.4 |

### C7H14O4Si (±0.5 kcal/mol)

| isomer | ΔH relative to the lowest isomer listed (kcal/mol) |
| --- | --- |
| C[Si](C)(C)COC(=O)CC(=O)O | 0.0 |
| CC(=O)OC[C@@H](C)OC(=O)C[SiH3] | 25.9 |
| CC(=O)OCC(=O)O[C@@H](C)C[SiH3] | 30.8 |
| COC(=O)CC(=O)O[C@@H](C)C[SiH3] | 33.2 |

### C14H21F3O2S2 (±0.3 kcal/mol)

| isomer | ΔH relative to the lowest isomer listed (kcal/mol) |
| --- | --- |
| FC(F)(F)O[C@@H]1CCC[C@@H](S)[C@H]1CS[C@@H]1C[C@@H]2CCO[C@@H]21 | 0.0 |
| FC(F)(F)O[C@@H]1CCC[C@@H](S)[C@H]1CS[C@H]1C[C@@H]2CCO[C@@H]21 | 0.7 |

### C6H16N2S (±0.4 kcal/mol)

| isomer | ΔH relative to the lowest isomer listed (kcal/mol) |
| --- | --- |
| CSC[C@@H](N)CN(C)C | 0.0 |
| CN(C)CSCN(C)C | 11.3 |

### C18H22N4O (±0.3 kcal/mol)

| isomer | ΔH relative to the lowest isomer listed (kcal/mol) |
| --- | --- |
| C#C[C@@H]1CC[C@@H](CCn2ncnn2)Cc2cc(CCO)ccc21 | 0.0 |
| C#C[C@@H]1CC[C@H](CCn2ncnn2)Cc2cc(CCO)ccc21 | 1.6 |

### C11H12O2S (±0.2 kcal/mol)

| isomer | ΔH relative to the lowest isomer listed (kcal/mol) |
| --- | --- |
| C=CC/C=C/C(=O)OCc1cccs1 | 0.0 |
| C=CC/C=C\C(=O)OCc1cccs1 | 1.6 |

### C13H26ClNO (±0.3 kcal/mol)

| isomer | ΔH relative to the lowest isomer listed (kcal/mol) |
| --- | --- |
| CC(C)(CN)[C@@H]1CC[C@@H](CCl)[C@H](CCO)C1 | 0.0 |
| CC(C)(CN)[C@@H]1CC[C@H](CCl)[C@@H](CCO)C1 | 1.2 |
| CC(C)(CN)[C@@H]1CC[C@@H](CCl)[C@@H](CCO)C1 | 1.9 |
| CC(C)(CN)[C@@H]1CC[C@H](CCl)[C@H](CCO)C1 | 2.0 |

### C10H9NOS (±0.2 kcal/mol)

| isomer | ΔH relative to the lowest isomer listed (kcal/mol) |
| --- | --- |
| C[S@@](=O)/C=C/c1ccc(C#N)cc1 | 0.0 |
| C[S@@](=O)/C=C\c1ccc(C#N)cc1 | 4.1 |